# Calculated electron affinities of radicals (gas phase, 298.15 K, ±3 kJ/mol)

radical: anion | electron affinity (kJ/mol)
CCc1ccc2cc([N]C(C)=O)oc2c1: CCc1ccc2cc([N-]C(C)=O)oc2c1 | 257
[CH2]C(=O)Nc1cc2ccc(CC)cc2o1: [CH2-]C(=O)Nc1cc2ccc(CC)cc2o1 | 207
[CH2]S(=O)(=O)c1cc2ccc(CC)cc2o1: [CH2-]S(=O)(=O)c1cc2ccc(CC)cc2o1 | 252